## Conformers, computed (isolated molecules, atoms numbered as in the SMILES, hydrogens last, ±0.1 kcal/mol)

### CCc1cc(O[C@]23CSCC[C@@H]2CCCN3)cs1

conformer: shape | relative energy (kcal/mol)
1: C1-C2-C3-C4 -7°; C4-C5-O6-C7 -79°; C5-O6-C7-C8 -55°; O6 on C7 axial; N16 on C7 equatorial; C13 on C12 equatorial; O6 on C7 axial; C8 on C7 equatorial; C11 on C12 equatorial | 0.00
2: C1-C2-C3-C4 -114°; C4-C5-O6-C7 -176°; C5-O6-C7-C8 -66°; O6 on C7 axial; N16 on C7 equatorial; C13 on C12 equatorial; O6 on C7 axial; C8 on C7 equatorial; C11 on C12 equatorial | 1.08
3: C1-C2-C3-C4 -109°; C4-C5-O6-C7 -167°; C5-O6-C7-C8 -71°; O6 on C7 axial; N16 on C7 equatorial; C13 on C12 equatorial; O6 on C7 axial; C8 on C7 equatorial; C11 on C12 equatorial | 1.09
4: C1-C2-C3-C4 106°; C4-C5-O6-C7 175°; C5-O6-C7-C8 -61°; O6 on C7 axial; N16 on C7 equatorial; C13 on C12 equatorial; O6 on C7 axial; C8 on C7 equatorial; C11 on C12 equatorial | 1.17
5: C1-C2-C3-C4 -99°; C4-C5-O6-C7 -160°; C5-O6-C7-C8 -72° | 5.24

### CCc1cc(O[C@@H]2C[C@H](SC)C2)ccn1

1: C1-C2-C3-C4 -108°; C4-C5-O6-C7 -179°; C5-O6-C7-C8 -75°; C8-C9-S10-C11 70° | 0.00
2: C1-C2-C3-C4 114°; C4-C5-O6-C7 180°; C5-O6-C7-C8 -75°; C8-C9-S10-C11 71° | 0.00
3: C1-C2-C3-C4 -103°; C4-C5-O6-C7 0°; C5-O6-C7-C8 179°; C8-C9-S10-C11 72° | 0.03
4: C1-C2-C3-C4 -101°; C4-C5-O6-C7 3°; C5-O6-C7-C8 -78°; C8-C9-S10-C11 -175° | 0.07

### CCc1cc(OCC(F)F)c2ccc(C)cc2c1CN

1: C1-C2-C3-C4 99°; C4-C5-O6-C7 -2°; C5-O6-C7-C8 -179°; O6-C7-C8-F9 69°; C17-C18-C19-N20 -79° | 0.00
2: C1-C2-C3-C4 -91°; C4-C5-O6-C7 0°; C5-O6-C7-C8 -180°; O6-C7-C8-F9 59°; C17-C18-C19-N20 -78° | 1.13
3: C1-C2-C3-C4 91°; C4-C5-O6-C7 -14°; C5-O6-C7-C8 98°; O6-C7-C8-F9 -73°; C17-C18-C19-N20 79° | 1.20
4: C1-C2-C3-C4 89°; C4-C5-O6-C7 -1°; C5-O6-C7-C8 -179°; O6-C7-C8-F9 -60°; C17-C18-C19-N20 87° | 1.47
5: C1-C2-C3-C4 -87°; C4-C5-O6-C7 -62°; C5-O6-C7-C8 -77°; O6-C7-C8-F9 176°; C17-C18-C19-N20 -75° | 2.14

### CCc1cc(Oc2ccc3ncnnc3c2NN)co1

1: C1-C2-C3-C4 -113°; C4-C5-O6-C7 -177°; C5-O6-C7-C8 -112°; C15-C16-N17-N18 -147°; C16-N17-N18-H31 30° | 0.00
2: C1-C2-C3-C4 -113°; C4-C5-O6-C7 15°; C5-O6-C7-C8 -116°; C15-C16-N17-N18 -141°; C16-N17-N18-H31 30° | 0.72
3: C1-C2-C3-C4 0°; C4-C5-O6-C7 -41°; C5-O6-C7-C8 -74°; C15-C16-N17-N18 -144°; C16-N17-N18-H31 35° | 1.34
4: C1-C2-C3-C4 -115°; C4-C5-O6-C7 174°; C5-O6-C7-C8 -70°; C15-C16-N17-N18 45°; C16-N17-N18-H31 41° | 1.49
5: C1-C2-C3-C4 -112°; C4-C5-O6-C7 161°; C5-O6-C7-C8 -61°; C15-C16-N17-N18 139°; C16-N17-N18-H31 171°; hydrogen bond N17-H···N14 2.18 Å | 3.98